## Bond lengths and angles of O=C(O)CCC(=O)CCC(=O)O (computed, isolated molecules, atoms numbered as in the SMILES, hydrogens last)

bond: length (Å)
O1=C2: 1.204
C2-O3: 1.346
C2-C4: 1.503
C4-C5: 1.513
C5-C6: 1.512
C6=O7: 1.211
C6-C8: 1.511
C8-C9: 1.513
C9-C10: 1.503
C10=O11: 1.204
C10-O12: 1.346

angle: value (degrees)
O1-C2-O3: 122.7
O1-C2-C4: 125.3
O3-C2-C4: 112.0
C2-C4-C5: 110.8
C4-C5-C6: 111.9
C5-C6-O7: 121.7
C5-C6-C8: 116.5
O7-C6-C8: 121.7
C6-C8-C9: 111.8
C8-C9-C10: 110.8
C9-C10-O11: 125.3
C9-C10-O12: 112.0
O11-C10-O12: 122.7